Relaxed molecules, calculated positions (Å). Atoms in the order of the SMILES, hydrogens last

# NC(=O)[C@H](C[N+](=O)[O-])N=O

15
NC(=O)[C@H](C[N+](=O)[O-])N=O
N -0.731 1.813 1.524
C 0.235 0.985 1.070
O 1.382 0.987 1.465
C -0.237 -0.017 0.009
C 0.895 -0.936 -0.354
N 0.449 -2.003 -1.305
O -0.750 -2.152 -1.488
O 1.331 -2.664 -1.820
N -0.649 0.735 -1.231
O -1.728 1.257 -1.128
H -0.457 2.555 2.142
H -1.627 1.849 1.076
H -1.113 -0.552 0.370
H 1.705 -0.408 -0.847
H 1.297 -1.448 0.514

# C=C[C@H](C#CC)OC/C=C\C(F)(F)F

25
C=C[C@H](C#CC)OC/C=C\C(F)(F)F
C 2.415 2.910 0.575
C 2.125 1.901 -0.239
C 0.802 1.193 -0.300
C -0.155 1.632 0.724
C -0.953 1.978 1.558
C -1.914 2.406 2.570
O 1.086 -0.197 -0.199
C -0.043 -1.003 -0.477
C 0.404 -2.423 -0.354
C -0.075 -3.470 -1.022
C -1.158 -3.375 -2.047
F -1.683 -4.579 -2.296
F -0.712 -2.893 -3.217
F -2.165 -2.575 -1.664
H 1.688 3.289 1.279
H 3.389 3.377 0.552
H 2.858 1.519 -0.938
H 0.354 1.379 -1.287
H -2.930 2.168 2.264
H -1.850 3.481 2.725
H -1.717 1.913 3.520
H -0.429 -0.783 -1.477
H -0.842 -0.797 0.243
H 1.196 -2.586 0.366
H 0.309 -4.465 -0.860

# CC(=O)C[C@H]1CC[C@@H]1OC(C)=O

26
CC(=O)C[C@H]1CC[C@@H]1OC(C)=O
C 0.049 -0.571 -3.229
C -0.144 0.433 -2.127
O -1.174 1.063 -2.006
C 1.026 0.606 -1.181
C 0.667 1.049 0.225
C 0.088 2.455 0.523
C -0.725 1.814 1.673
C -0.566 0.482 0.945
O -0.388 -0.650 1.808
C -0.252 -1.825 1.177
C -0.128 -2.955 2.154
O -0.230 -1.937 -0.025
H 1.017 -0.431 -3.710
H -0.753 -0.493 -3.956
H 0.048 -1.565 -2.778
H 1.581 -0.332 -1.153
H 1.693 1.346 -1.642
H 1.527 0.891 0.880
H -0.558 2.790 -0.283
H 0.800 3.234 0.785
H -1.734 2.170 1.859
H -0.155 1.805 2.601
H -1.382 0.283 0.256
H 0.715 -2.775 2.818
H 0.007 -3.887 1.618
H -1.025 -3.003 2.768

# COc1ccc(/C=C\c2cccc(SC)c2)cc1

34
COc1ccc(/C=C\c2cccc(SC)c2)cc1
C -2.693 3.582 -0.640
O -1.292 3.723 -0.781
C -0.585 2.596 -1.052
C -1.147 1.328 -1.193
C -0.323 0.238 -1.459
C 1.058 0.380 -1.581
C 1.940 -0.773 -1.836
C 1.907 -1.972 -1.228
C 1.054 -2.383 -0.100
C 0.598 -3.698 -0.021
C -0.218 -4.092 1.038
C -0.583 -3.188 2.021
C -0.113 -1.870 1.964
S -0.631 -0.782 3.246
C 0.086 0.786 2.739
C 0.714 -1.483 0.917
C 1.597 1.667 -1.469
C 0.793 2.761 -1.200
H -3.074 4.576 -0.431
H -3.146 3.204 -1.557
H -2.942 2.915 0.188
H -2.211 1.175 -1.104
H -0.765 -0.744 -1.561
H 2.691 -0.631 -2.605
H 2.586 -2.733 -1.596
H 0.872 -4.406 -0.790
H -0.576 -5.112 1.090
H -1.227 -3.494 2.834
H 1.172 0.749 2.759
H -0.257 1.514 3.470
H -0.262 1.079 1.749
H 1.100 -0.478 0.866
H 2.664 1.808 -1.579
H 1.209 3.754 -1.100

# C=CO[C@H](F)/C=C\COC

21
C=CO[C@H](F)/C=C\COC
C 1.008 0.629 3.119
C 1.300 0.126 1.927
O 1.010 0.808 0.776
C 1.419 0.182 -0.393
F 2.785 0.373 -0.541
C 0.736 0.823 -1.555
C -0.341 0.344 -2.178
C -1.096 -0.913 -1.832
O -1.058 -1.263 -0.467
C -1.898 -0.434 0.318
H 1.237 0.058 4.004
H 0.553 1.603 3.221
H 1.766 -0.841 1.788
H 1.259 -0.892 -0.332
H 1.188 1.748 -1.887
H -0.723 0.901 -3.025
H -0.672 -1.760 -2.376
H -2.136 -0.805 -2.163
H -1.783 -0.751 1.350
H -1.611 0.615 0.234
H -2.943 -0.551 0.013

# O=C1NC[C@H]1Oc1ccccc1

21
O=C1NC[C@H]1Oc1ccccc1
O 1.514 1.016 2.291
C 2.044 0.540 1.325
N 3.315 0.110 1.070
C 3.051 -0.369 -0.289
C 1.619 0.178 -0.130
O 0.651 -0.818 -0.299
C -0.661 -0.415 -0.286
C -1.568 -1.278 -0.896
C -2.915 -0.946 -0.922
C -3.359 0.242 -0.349
C -2.445 1.089 0.262
C -1.090 0.768 0.307
H 4.129 0.067 1.658
H 3.655 0.108 -1.057
H 3.069 -1.451 -0.392
H 1.395 1.057 -0.737
H -1.203 -2.190 -1.342
H -3.617 -1.616 -1.398
H -4.407 0.500 -0.374
H -2.781 2.007 0.725
H -0.396 1.405 0.834

# CO/C(CC1CCC1)=N/C[N+](=O)[O-]

27
CO/C(CC1CCC1)=N/C[N+](=O)[O-]
C -0.965 -1.593 -2.848
O -0.201 -0.597 -2.163
C 0.117 -0.865 -0.892
C 0.888 0.278 -0.299
C 0.003 1.497 -0.097
C -1.080 1.465 1.007
C -0.760 2.950 1.288
C 0.607 2.733 0.601
N -0.272 -1.960 -0.367
C 0.092 -2.246 0.975
N 1.487 -2.850 1.066
O 2.315 -2.513 0.241
O 1.681 -3.602 2.006
H -0.425 -2.536 -2.866
H -1.105 -1.205 -3.850
H -1.920 -1.743 -2.352
H 1.344 -0.013 0.645
H 1.700 0.517 -0.987
H -0.447 1.788 -1.046
H -0.762 0.840 1.843
H -2.096 1.196 0.726
H -0.762 3.284 2.322
H -1.396 3.608 0.698
H 1.366 2.434 1.325
H 1.004 3.528 -0.025
H -0.553 -3.006 1.400
H 0.137 -1.390 1.651

# C[S@](=O)[C@@](O)(C#N)CCc1ccccc1

28
C[S@](=O)[C@@](O)(C#N)CCc1ccccc1
C 1.378 2.478 -2.170
S 2.797 1.447 -1.800
O 3.349 1.043 -3.123
C 1.854 -0.118 -1.337
O 1.360 -0.627 -2.527
C 2.901 -0.991 -0.758
N 3.716 -1.656 -0.280
C 0.734 0.111 -0.339
C 0.087 -1.196 0.131
C -1.063 -0.909 1.057
C -0.860 -0.813 2.433
C -1.913 -0.495 3.284
C -3.184 -0.269 2.768
C -3.396 -0.365 1.396
C -2.341 -0.682 0.549
H 0.690 1.925 -2.806
H 1.784 3.331 -2.706
H 0.904 2.806 -1.248
H 2.041 -0.436 -3.202
H -0.022 0.728 -0.823
H 1.125 0.660 0.521
H -0.259 -1.750 -0.742
H 0.833 -1.810 0.637
H 0.126 -0.995 2.840
H -1.742 -0.431 4.350
H -4.003 -0.026 3.428
H -4.383 -0.196 0.987
H -2.511 -0.763 -0.518